**Reaction thermochemistry (computed, gas phase, 298.15 K, from a machine-learned potential, ±0.8 kcal/mol)**

| reaction | type | reaction enthalpy (kcal/mol) |
| --- | --- | --- |
| CC(O)(C#N)c1cccc(CC(=O)O)c1 -> CC(=O)c1cccc(CC(=O)O)c1 + C#N | reverse of the addition of hydrogen cyanide to the carbonyl group | 7.9 |